## Cube of single atoms of Al and O, Al12O7, calculated

Start (Å):
O (0.02, 0.10, -0.03); Al (1.72, 0.04, -0.06); Al (3.43, -0.00, 0.03); O (3.67, 1.50, -0.01); Al (3.66, 3.25, -0.03); Al (2.37, 3.56, 0.01); Al (0.64, 3.57, 0.02); O (-0.04, 2.51, -0.07); O (-0.07, -0.08, 2.68); Al (2.53, -0.02, 3.68); O (3.63, 0.52, 3.64); Al (3.71, 2.43, 3.58); Al (3.27, 3.70, 3.56); O (1.51, 3.59, 3.59); Al (0.05, 3.48, 3.66); Al (0.11, 1.66, 3.65); O (3.55, 0.02, 1.79); Al (3.66, 3.72, 1.92); Al (0.08, 3.56, 1.89)

Relaxed: Al12O7
Energy released: 97.6 eV, ±2%

* * *

## Cube of single atoms of S, S19

Start (Å):
S (-0.05, -0.01, -0.04); S (1.92, -0.02, 0.06); S (3.92, 0.04, 0.12); S (4.15, 1.76, -0.05); S (4.21, 3.81, -0.05); S (2.75, 4.26, 0.04); S (0.66, 4.18, 0.01); S (-0.00, 2.85, 0.01); S (-0.05, 0.01, 3.09); S (2.89, -0.07, 4.16); S (4.24, 0.61, 4.11); S (4.16, 2.71, 4.18); S (3.70, 4.12, 4.12); S (1.76, 4.13, 4.19); S (-0.07, 3.91, 4.18); S (0.00, 1.94, 4.13); S (4.17, -0.09, 2.12); S (4.18, 4.19, 2.16); S (-0.07, 4.10, 2.04)

Relaxed: S7, S4, 2 S3 and S2
Energy released: 41.1 eV, ±2%

Heated to 2200 K, 1.5 ps at each temperature: S4, 3 S3 and 3 S2

* * *

## Fish of single atoms of H and Li, H7Li7

Start (Å):
Li 2.65 0.63 -0.01
H 1.52 1.24 -0.04
Li 0.20 1.85 0.06
H -0.86 1.21 -0.04
Li -1.81 0.29 0.03
H -2.87 -0.60 -0.01
Li -3.93 -1.30 0.01
H -3.89 -0.02 -0.05
Li -4.00 1.33 -0.06
H -2.87 0.64 0.10
Li -0.88 -1.13 -0.08
H 0.26 -1.89 -0.07
Li 1.40 -1.30 0.00
H 2.67 -0.52 -0.07

Relaxed: H7Li7
Energy released: 330 kcal/mol, ±2%

Relaxed positions (Å):
Li (3.59, 0.35, 0.00); H (2.60, 1.72, 0.06); Li (0.92, 1.63, 0.09); H (-0.62, 0.90, 0.10); Li (-2.41, 1.09, 0.13); H (-2.62, -0.77, -0.05); Li (-4.28, -1.15, -0.18); H (-5.73, -0.28, -0.16); Li (-5.29, 1.36, 0.06); H (-3.79, 2.13, 0.22); Li (-0.84, -0.95, -0.07); H (0.40, -2.12, -0.20); Li (2.08, -2.13, -0.16); H (3.58, -1.34, -0.07)

Heated to 2200 K, 1.5 ps at each temperature: H4Li4, H2Li3 and H

* * *

## House of single atoms of Na, Na16

Start (Å):
Na -3.32 0.17 0.01
Na -1.82 0.04 0.04
Na -0.22 0.08 0.11
Na 1.27 0.05 -0.03
Na 2.92 0.06 -0.06
Na 3.27 1.16 -0.05
Na 3.37 2.77 -0.10
Na 3.26 4.36 0.09
Na 2.27 5.36 -0.12
Na 1.32 6.50 0.01
Na 0.26 7.59 0.00
Na -0.87 6.93 -0.04
Na -2.07 5.68 0.01
Na -3.11 4.66 0.05
Na -3.28 3.09 -0.03
Na -3.41 1.61 -0.01

Relaxed: Na16
Energy released: 91.3 eV, ±2%

Heated to 2200 K, 1.5 ps at each temperature: Na4, Na3, 4 Na2 and Na

* * *

## Pair of linked rings of single atoms of C, H and S, C7H8S8

Start (Å):
C (2.96, 0.01, 0.01); C (2.42, 1.37, 0.03); S (1.42, 2.36, -0.10); H (-1.47, 2.56, -0.08); C (-2.35, 1.41, 0.02); S (-2.73, -0.04, 0.01); C (-2.44, -1.35, -0.11); S (-1.45, -2.58, -0.04); S (-0.03, -2.78, -0.07); C (1.49, -2.41, 0.07); H (2.49, -1.46, -0.04); S (5.88, 0.04, -0.04); C (5.29, -0.09, 1.42); H (4.41, -0.14, 2.34); H (2.88, -0.04, 2.87); S (1.44, 0.02, 2.53); C (0.39, 0.02, 1.41); H (0.14, 0.01, 0.04); S (0.46, -0.11, -1.47); H (1.43, 0.02, -2.50); H (2.86, 0.04, -2.78); H (4.38, 0.02, -2.35); S (5.30, -0.00, -1.46)

Relaxed: C3H2S3, C2H2S3, CH2S, CS and H2 (hydrogen)
Energy released: 920 kcal/mol, ±2%

* * *

## Snake of single atoms of H and Li, H6Li6

Start (Å):
H (0.01, 0.01, -0.04); Li (0.89, 1.30, -0.07); H (2.17, 2.24, -0.04); Li (3.43, 1.27, 0.07); H (4.47, -0.28, 0.07); Li (5.32, -1.64, -0.03); H (6.76, -2.25, 0.02); Li (7.91, -1.00, -0.12); H (8.75, 0.46, -0.04); Li (9.84, 1.80, 0.00); H (11.24, 2.01, -0.04); Li (12.36, 0.74, 0.02)

Relaxed: H6Li6
Energy released: 3.0 eV, ±2%

Relaxed positions (Å):
H (3.21, -0.08, -0.04); Li (2.26, 1.35, -0.07); H (3.37, 2.61, -0.08); Li (4.70, 1.44, -0.04); H (6.33, 0.86, 0.01); Li (4.14, -1.52, -0.03); H (5.68, -2.16, -0.02); Li (6.92, -0.94, -0.01); H (8.65, -0.52, 0.01); Li (8.03, 1.38, 0.03); H (9.71, 1.96, 0.05); Li (10.15, 0.31, 0.03)